**Bond strengths, calculated (gas phase, 298.15 K, machine-learned potential, ±1.8 kJ/mol)**

**O=[N+]([O-])CSCCl**

bond: radicals formed, bond dissociation enthalpy (kJ/mol)
C-N: O=[N+][O-] + [CH2]SCCl, 220
C-S: O=[N+]([O-])C[S] + [CH2]Cl, 305
C-S: [CH2][N+](=O)[O-] + [S]CCl, 306
C-Cl: [CH2]SC[N+](=O)[O-] + [Cl], 323
C-H: O=[N+]([O-])[CH]SCCl + [H], 389
C-H: O=[N+]([O-])CS[CH]Cl + [H], 396

**O=[N+]([O-])CSCS**

C-N: O=[N+][O-] + [CH2]SCS, 222
C-S: [CH2]SC[N+](=O)[O-] + [SH], 291
C-S: O=[N+]([O-])C[S] + [CH2]S, 293
C-S: [CH2][N+](=O)[O-] + [S]CS, 307
S-H: O=[N+]([O-])CSC[S] + [H], 367
C-H: O=[N+]([O-])[CH]SCS + [H], 381
C-H: O=[N+]([O-])CS[CH]S + [H], 384

**OCCCSCC(F)F**

C-S: OCCC[S] + [CH2]C(F)F, 312
C-S: [CH2]CCO + FC(F)C[S], 314
C-C: [CH2]CO + [CH2]SCC(F)F, 349
C-C: [CH2]O + [CH2]CSCC(F)F, 357
C-C: [CH2]SCCCO + F[CH]F, 366
C-H: OCC[CH]SCC(F)F + [H], 390
C-H: OCCCS[CH]C(F)F + [H], 391
C-O: [OH] + [CH2]CCSCC(F)F, 394
C-H: O[CH]CCSCC(F)F + [H], 395
C-H: OC[CH]CSCC(F)F + [H], 413
C-H: OCCCSC[C](F)F + [H], 423
O-H: [O]CCCSCC(F)F + [H], 442
C-F: OCCCSC[CH]F + [F], 508

**OCCSCCO**

C-S: [CH2]CO + OCC[S], 315
C-C: [CH2]O + [CH2]SCCO, 337
C-H: OC[CH]SCCO + [H], 394
C-H: O[CH]CSCCO + [H], 394
C-O: [OH] + [CH2]CSCCO, 396
O-H: [O]CCSCCO + [H], 446

**OCCSCCl**

C-S: OCC[S] + [CH2]Cl, 297
C-Cl: [CH2]SCCO + [Cl], 316
C-S: [CH2]CO + [S]CCl, 320
C-C: [CH2]O + [CH2]SCCl, 341
C-H: OCCS[CH]Cl + [H], 384
C-H: O[CH]CSCCl + [H], 389
C-O: [OH] + [CH2]CSCCl, 392
C-H: OC[CH]SCCl + [H], 397
O-H: [O]CCSCCl + [H], 444

**OCCSCF**

C-S: OCC[S] + [CH2]F, 318
C-S: [CH2]CO + FC[S], 319
C-C: [CH2]O + [CH2]SCF, 346
C-H: O[CH]CSCF + [H], 394
C-O: [OH] + [CH2]CSCF, 398
C-H: OC[CH]SCF + [H], 400
C-H: OCCS[CH]F + [H], 406
C-F: [CH2]SCCO + [F], 441
O-H: [O]CCSCF + [H], 447